Geometry, computed (isolated molecules, Å, at the energy minimum):

30
C13H13F3O
C -0.1179 2.3369 2.0774
F -0.3334 -5.0535 -0.8337
H -1.2402 -2.9442 -1.7351
O -1.2373 2.2510 -0.6444
C 1.9746 -0.9330 -1.0245
F 1.7332 -4.9879 -0.2246
H -3.4152 3.1796 2.5567
C -0.3488 -0.9952 -1.6327
H -2.7996 1.7679 1.6917
H 0.3644 1.5738 -2.4150
C 0.8623 -4.5370 -1.1345
C 0.8321 -3.0392 -1.1864
C 1.9917 -2.3190 -0.9284
H 1.2459 1.0551 1.1409
H 0.3755 2.1563 3.0271
C -2.5735 2.4947 2.4695
H -2.4669 1.9654 3.4163
H 2.8985 -2.8356 -0.6495
H 2.8777 -0.3720 -0.8232
H -1.1109 4.0258 2.8675
C -1.2954 3.2581 2.1150
C 0.7670 1.2476 -1.4580
H -1.2614 -0.4774 -1.8974
C -0.1430 1.7970 -0.3684
H -1.4273 3.7431 1.1515
F 1.2275 -5.0647 -2.3129
C 0.3791 1.6916 1.0109
C -0.3405 -2.3794 -1.5407
C 0.8093 -0.2577 -1.3798
H 1.7725 1.6519 -1.3352

Structure: CC/C=C\C(=O)Cc1ccc(C(F)(F)F)cc1